Geometry (calculated, gas phase, Å, at the energy minimum):

24
C10H8F3NO2
C 1.8014 -0.8746 -2.0519
C -0.9207 0.8584 1.5479
C 0.3791 -0.8272 -1.6266
H 2.0284 -1.7437 -2.6527
C 2.7386 1.1853 -0.8759
H -1.6737 1.5373 -1.0340
O -0.0494 0.4083 -1.3534
C -1.5271 0.0978 0.5525
C -2.2352 -1.0325 0.9378
H -2.7015 -1.6690 0.1991
H -0.3484 1.7419 1.3005
C -1.4134 0.4923 -0.8912
N -1.7401 -0.6233 3.2535
C -1.0523 0.4566 2.8703
H -0.5875 1.0289 3.6625
H -2.8664 -2.2182 2.6154
C 2.7944 -0.0389 -1.7473
F 2.1516 2.2211 -1.4780
F 3.9899 1.5637 -0.5801
F 2.1119 0.9758 0.2831
H -2.0409 -0.1381 -1.5165
H 3.7845 -0.2398 -2.1304
O -0.3064 -1.8174 -1.5753
C -2.3167 -1.3445 2.2906
SMILES: O=C(/C=C\C(F)(F)F)OCc1ccncc1

17
C6H9ClO
H 1.0207 1.8555 -2.4243
H 0.0493 -1.5929 2.4993
C 0.5022 -0.3880 0.1392
H -0.4156 -1.3372 -2.3162
H -1.6366 -0.2841 -1.6219
C -0.4600 -0.6344 2.5159
C 0.3775 0.2944 -1.1726
H -0.2865 -0.1428 3.4685
Cl -2.2147 -0.9378 2.3909
H 1.8573 1.7284 -0.7701
C 1.1277 1.3541 -1.4730
H -0.4666 1.2010 1.2953
O 1.3854 0.1812 1.1087
C -0.0178 0.2164 1.3685
H -0.7020 0.2564 -3.0244
C -0.6505 -0.2959 -2.0893
H 0.5299 -1.4744 0.1055
SMILES: C=C(C)[C@H]1O[C@@H]1CCl

12
C4H3N3O2
H -2.9280 0.7086 -0.9767
C -1.9063 0.3811 -0.8426
H 0.5399 -0.8756 -2.5095
O 2.1819 -0.0774 2.9832
C 1.7285 0.0500 1.8954
N -1.2739 -0.0922 -1.9183
O 0.3585 0.1284 1.7256
N -1.4014 0.4927 0.3806
N 0.5939 -0.4366 -0.4994
C -0.0272 -0.4790 -1.6784
H 2.2849 0.1377 0.9622
C -0.1509 0.0621 0.4780
SMILES: O=COc1ncncn1

11
C5H3ClN2
C -0.2510 -0.6424 1.2824
H -2.0338 -0.3842 0.1825
N -1.3172 1.1830 -2.9227
H 1.8934 0.6822 -0.8552
H -0.6496 -1.1155 2.1603
C -0.8360 0.7939 -1.9425
C 1.0457 0.3026 -0.3145
Cl 2.4131 -0.5659 1.9492
C -0.2672 0.3107 -0.7382
N -1.0395 -0.2639 0.2384
C 1.0421 -0.3005 0.9602
SMILES: N#Cc1cc(Cl)c[nH]1

25
C10H11FO3
O -1.5847 0.0977 -2.2679
C -2.1348 0.6646 2.0082
C 0.2637 -0.6133 1.4568
H -1.1812 1.3594 3.8033
H 0.2237 -2.1842 -0.6403
C -0.6240 -1.5047 -0.7227
H 0.9556 0.2084 3.3139
H 2.6353 1.4995 -0.6312
H 3.6867 0.0206 -0.6303
C 0.7034 0.3906 -1.6994
F 3.5205 1.0153 -2.3513
C 2.9627 0.6181 -1.1735
H -2.8236 -0.1713 0.1536
H -0.1135 -1.2244 -2.7929
C -1.9977 -0.0848 0.8456
H -3.0728 1.1577 2.2208
C -0.7945 -0.7305 0.5550
O 1.8761 -0.2304 -1.4389
H -1.5126 -2.0991 -0.9340
C -1.0721 0.7782 2.8987
O 0.5552 1.5817 -1.7193
H 1.1968 -1.1213 1.2477
C -0.4112 -0.5999 -1.9458
H -1.3855 1.0375 -2.1781
C 0.1282 0.1346 2.6220
SMILES: O=C(OCF)[C@H](O)Cc1ccccc1

22
C7H13NO
H 1.0937 3.2257 1.1914
C 1.4318 1.1665 1.7337
H 0.8134 1.1792 2.6361
H 0.2474 -0.7413 -1.7935
H -2.4329 -2.1961 -1.6175
H 0.1405 -1.1299 1.9698
N -2.4427 -0.1333 -1.4106
C -0.3619 -1.5784 -1.4625
C 1.9284 2.5556 1.3847
C 0.1173 -0.8387 0.9261
H 2.5218 2.9656 2.1994
C -1.8160 -1.3458 -1.9139
C -0.2727 -1.7457 0.0172
H -1.8304 -1.3130 -3.0035
H 2.2598 0.4886 1.9598
H -2.5286 -0.1886 -0.4033
H -1.8282 0.6538 -1.5810
H 0.0039 -2.4900 -1.9417
C 0.6114 0.5305 0.6330
H 2.5406 2.5320 0.4861
H -0.5805 -2.7146 0.3990
O 0.3838 1.1177 -0.4087
SMILES: CCC(=O)/C=C\CCN